Geometry, computed (gas phase, Å, at the energy minimum):

O=C[C@H]1CO[C@@H](Br)C1, C5H7BrO2

15
O=C[C@H]1CO[C@@H](Br)C1
H -0.45 1.37 -1.33
C 0.66 -0.51 -1.34
H -2.15 1.13 0.31
C 0.68 -0.81 0.92
H 1.26 -0.55 -2.24
C 0.33 0.86 -0.78
C -0.03 0.52 0.66
C -1.53 0.43 0.90
H 1.24 1.46 -0.82
O 1.28 -1.20 -0.33
H -0.02 -1.57 1.24
H 0.32 1.30 1.34
H 1.50 -0.74 1.64
O -2.03 -0.31 1.71
Br -1.06 -1.39 -1.88

Rotational constants (GHz): 2.013, 1.158, 0.916

O=C[C@H]1CO[C@@H](C=O)C1, C6H8O3

17
O=C[C@H]1CO[C@@H](C=O)C1
C -0.22 1.56 0.37
H -2.18 0.59 0.30
H -0.59 2.30 -0.34
O -0.22 -1.49 1.64
H -1.29 -0.04 2.53
H 2.30 -1.02 0.43
C 1.79 -1.15 -0.54
H -0.13 2.02 1.35
O 1.93 -2.12 -1.23
O 1.05 1.07 -0.01
H -1.13 -0.01 -1.78
H 1.17 0.32 -1.94
C 0.87 -0.00 -0.94
C -1.12 0.32 0.34
H -0.74 -1.47 -0.86
C -0.87 -0.47 1.60
C -0.62 -0.39 -0.90

Rotational constants (GHz): 2.446, 1.547, 1.205

O=C[C@H]1CO[C@@H](Cc2ccccc2)C1, C12H14O2

28
O=C[C@H]1CO[C@@H](Cc2ccccc2)C1
C -1.77 -0.75 1.15
C -2.49 -1.67 0.40
C 1.65 -0.14 1.08
C 1.06 1.28 1.06
H -0.57 1.17 2.44
O 1.27 1.78 -0.26
C 2.36 1.08 -0.83
C 1.21 -1.10 -1.24
H 2.31 1.18 -1.91
C 2.17 -0.35 -0.35
H -2.42 -0.08 -2.59
C -1.53 0.65 -0.78
H -1.59 -0.94 2.20
O 1.19 -0.99 -2.44
C -2.73 -1.44 -0.95
H 3.31 1.49 -0.47
H 0.52 -1.81 -0.73
H 0.90 -0.89 1.34
H -3.29 -2.15 -1.54
C -1.27 0.42 0.57
H 1.60 1.92 1.76
H 3.11 -0.91 -0.36
H -0.75 2.40 1.19
H 2.46 -0.21 1.80
H -2.87 -2.57 0.87
H -1.14 1.55 -1.25
C -0.43 1.37 1.37
C -2.25 -0.27 -1.54

Rotational constants (GHz): 1.090, 0.627, 0.510

O=C[C@H]1CO[C@H](S)C1, C5H8O2S

16
O=C[C@H]1CO[C@H](S)C1
C -0.87 -1.94 0.30
H 0.96 -0.90 1.83
H 1.14 0.48 -1.87
C 0.56 -0.12 1.19
H -1.62 -0.19 1.21
H -0.78 -2.56 1.21
H -1.40 1.24 -0.68
H 2.19 2.61 -0.86
O 1.43 0.03 0.08
S 0.86 2.56 -0.68
C -0.77 0.36 -0.75
H -1.10 -0.24 -1.59
C 0.72 0.75 -0.90
C -0.79 -0.45 0.55
O -1.01 -2.46 -0.78
H 0.50 0.82 1.75

Rotational constants (GHz): 4.118, 1.043, 0.970

O=C[C@H]1CO[C@@H](S)C1, C5H8O2S

16
O=C[C@H]1CO[C@@H](S)C1
C -0.35 -1.50 -1.20
H -1.20 -1.42 -1.90
H 1.06 -0.08 -1.79
H -1.69 0.57 2.57
C -0.56 1.00 -0.81
H 0.80 1.14 2.08
O -0.25 1.62 0.43
H -1.60 0.67 -0.82
C 0.39 -0.21 -0.94
H 1.33 -1.23 0.75
S -1.02 -0.44 2.01
C 0.28 0.63 1.28
C 1.17 -0.22 0.38
H 2.13 0.28 0.27
O -0.06 -2.56 -0.72
H -0.42 1.74 -1.59

Rotational constants (GHz): 2.320, 1.625, 1.212